Bond dissociation enthalpy by substituent, computed (isolated molecules, 298.15 K, ±0.5 kcal/mol)

substituent,molecule,product,bond dissociation enthalpy (kcal/mol)
nitro,N=C(C[N+](=O)[O-])OCC=O,N=C([CH][N+](=O)[O-])OCC=O + [H],94.2
H,CC(=N)OCC=O,[CH2]C(=N)OCC=O + [H],96.3
oxiranyl,N=C(CC1CO1)OCC=O,N=C([CH]C1CO1)OCC=O + [H],92.5
trimethylsilyl,C[Si](C)(C)CC(=N)OCC=O,C[Si](C)(C)[CH]C(=N)OCC=O + [H],96.4
2-thienyl,N=C(Cc1cccs1)OCC=O,N=C([CH]c1cccs1)OCC=O + [H],84.0